# Computed bond lengths and angles of COC/C(=C/c1ccc(OC)cc1)C1CC1 (gas phase, atoms numbered as in the SMILES, hydrogens last)

bond	length (Å)
C1-O2	1.410
O2-C3	1.418
C3-C4	1.506
C4=C5	1.344
C5-C6	1.468
C6:C7	1.402
C7:C8	1.382
C8:C9	1.397
C9-O10	1.359
O10-C11	1.414
C9:C12	1.391
C12:C13	1.393
C4-C14	1.488
C14-C15	1.508
C15-C16	1.502
C13:C6	1.393
C16-C14	1.500
C1-H17	1.086
C1-H18	1.095
C1-H19	1.093
C3-H20	1.096
C3-H21	1.089
C5-H22	1.087
C7-H23	1.080
C8-H24	1.081
C11-H25	1.091
C11-H26	1.085
C11-H27	1.091
C12-H28	1.079
C13-H29	1.083
C14-H30	1.083
C15-H31	1.079
C15-H32	1.081
C16-H33	1.079
C16-H34	1.080

angle	value (degrees)
C1-O2-C3	112.3
O2-C3-C4	112.3
C3-C4-C5	119.4
C3-C4-C14	114.7
C5-C4-C14	125.9
C4-C5-C6	129.0
C5-C6-C7	123.0
C5-C6-C13	119.3
C7-C6-C13	117.6
C6-C7-C8	121.2
C7-C8-C9	120.3
C8-C9-O10	115.8
C8-C9-C12	119.6
O10-C9-C12	124.5